Conformers (calculated, isolated molecules, atoms numbered as in the SMILES, hydrogens last, ±0.4 kJ/mol):

CN(C)CN(C)c1cc(N)ncn1

conformer,shape,relative energy (kJ/mol)
1,C1-N2-C4-N5 68°; N2-C4-N5-C6 63°; C4-N5-C7-C8 173°; C8-C9-N10-H26 165°,0.00
2,C1-N2-C4-N5 61°; N2-C4-N5-C6 -89°; C4-N5-C7-C8 179°; C8-C9-N10-H26 165°,2.23
3,C1-N2-C4-N5 62°; N2-C4-N5-C6 -116°; C4-N5-C7-C8 -14°; C8-C9-N10-H26 -23°,3.46
4,C1-N2-C4-N5 -170°; N2-C4-N5-C6 71°; C4-N5-C7-C8 4°; C8-C9-N10-H26 -165°,6.15
5,C1-N2-C4-N5 -170°; N2-C4-N5-C6 65°; C4-N5-C7-C8 -8°; C8-C9-N10-H26 25°,6.46

CN(C)CN(CC(=O)OC[N+](=O)[O-])c1[nH]nnc1O

conformer,shape,relative energy (kJ/mol)
1,C1-N2-C4-N5 170°; N2-C4-N5-C6 148°; C4-N5-C6-C7 67°; N5-C6-C7-O8 -174°; C6-C7-O9-C10 -175°; hydrogen bond N15-H···N2 2.21 Å,0.00
2,C1-N2-C4-N5 171°; N2-C4-N5-C6 152°; C4-N5-C6-C7 67°; N5-C6-C7-O8 -6°; C6-C7-O9-C10 177°; hydrogen bond N15-H···N2 2.21 Å,2.86
3,C1-N2-C4-N5 -71°; N2-C4-N5-C6 137°; C4-N5-C6-C7 68°; N5-C6-C7-O8 -13°; C6-C7-O9-C10 -170°; hydrogen bond N15-H···O13 2.20 Å; hydrogen bond O19-H···N2 1.84 Å,6.66
4,C1-N2-C4-N5 -67°; N2-C4-N5-C6 151°; C4-N5-C6-C7 -151°; N5-C6-C7-O8 6°; C6-C7-O9-C10 -177°; hydrogen bond N15-H···N2 2.24 Å,12.49

CN(C)CN(CN(C)c1nn[nH]n1)P(C)C

conformer,shape,relative energy (kJ/mol)
1,C1-N2-C4-N5 -72°; N2-C4-N5-C6 -83°; C4-N5-C6-N7 70°; N5-C6-N7-C8 59°; C6-N7-C9-N10 -21°,0.00
2,C1-N2-C4-N5 -66°; N2-C4-N5-C6 -59°; C4-N5-C6-N7 -51°; N5-C6-N7-C8 107°; C6-N7-C9-N10 6°,4.52
3,C1-N2-C4-N5 -67°; N2-C4-N5-C6 -60°; C4-N5-C6-N7 -53°; N5-C6-N7-C8 110°; C6-N7-C9-N10 -172°,4.95
4,C1-N2-C4-N5 69°; N2-C4-N5-C6 64°; C4-N5-C6-N7 118°; N5-C6-N7-C8 -64°; C6-N7-C9-N10 163°,10.39
5,C1-N2-C4-N5 -68°; N2-C4-N5-C6 100°; C4-N5-C6-N7 71°; N5-C6-N7-C8 62°; C6-N7-C9-N10 -163°,15.33

CN(C)CN(c1ccccn1)[C@@H]1CCCOC1

conformer,shape,relative energy (kJ/mol)
1,C1-N2-C4-N5 66°; N2-C4-N5-C6 -114°; C4-N5-C6-C7 22°; C4-N5-C12-C13 76°; N5 on C12 equatorial,0.00
2,C1-N2-C4-N5 -66°; N2-C4-N5-C6 91°; C4-N5-C6-C7 52°; C4-N5-C12-C13 -36°; N5 on C12 axial,12.25
3,C1-N2-C4-N5 -176°; N2-C4-N5-C6 80°; C4-N5-C6-C7 -21°; C4-N5-C12-C13 58°,19.50
4,C1-N2-C4-N5 164°; N2-C4-N5-C6 92°; C4-N5-C6-C7 14°; C4-N5-C12-C13 78°,22.21
5,C1-N2-C4-N5 168°; N2-C4-N5-C6 106°; C4-N5-C6-C7 -2°; C4-N5-C12-C13 -122°,24.02

CN(C)CN[C@@H]1CC[C@H](C(N)=O)C1

conformer,shape,relative energy (kJ/mol)
1,C1-N2-C4-N5 -170°; N2-C4-N5-C6 167°; C4-N5-C6-C7 -167°; C8-C9-C10-N11 -68°; C9-C10-N11-H29 174°; hydrogen bond N11-H···N5 2.07 Å,0.00
2,C1-N2-C4-N5 170°; N2-C4-N5-C6 -53°; C4-N5-C6-C7 82°; C8-C9-C10-N11 -81°; C9-C10-N11-H29 1°; hydrogen bond N11-H···N2 2.07 Å,10.86
3,C1-N2-C4-N5 66°; N2-C4-N5-C6 70°; C4-N5-C6-C7 178°; C8-C9-C10-N11 99°; C9-C10-N11-H29 5°,11.95
4,C1-N2-C4-N5 62°; N2-C4-N5-C6 -171°; C4-N5-C6-C7 -62°; C8-C9-C10-N11 92°; C9-C10-N11-H29 0°; hydrogen bond N5-H···O12 2.25 Å,12.54
5,C1-N2-C4-N5 -172°; N2-C4-N5-C6 71°; C4-N5-C6-C7 180°; C8-C9-C10-N11 138°; C9-C10-N11-H29 -3°,13.14

CN(C)CN[C@@H]1CC[C@@H]2CCC[C@@H]21

conformer,shape,relative energy (kJ/mol)
1,C1-N2-C4-N5 -170°; N2-C4-N5-C6 -179°; C4-N5-C6-C7 -170°,0.00
2,C1-N2-C4-N5 171°; N2-C4-N5-C6 -72°; C4-N5-C6-C7 -66°,2.82
3,C1-N2-C4-N5 170°; N2-C4-N5-C6 -174°; C4-N5-C6-C7 -71°,3.12
4,C1-N2-C4-N5 65°; N2-C4-N5-C6 86°; C4-N5-C6-C7 -74°,3.54
5,C1-N2-C4-N5 62°; N2-C4-N5-C6 -172°; C4-N5-C6-C7 -169°,4.17